## Bond strengths (computed, isolated molecules, 298.15 K, ±0.4 kcal/mol)

### NCCN

bond: radicals formed, bond dissociation enthalpy (kcal/mol)
C-N: [NH2] + [CH2]CN, 86.7
C-C: [CH2]N + [CH2]N, 75.9
N-H: [NH]CCN + [H], 99.4
C-H: N[CH]CN + [H], 90.8

### NCCl

C-N: [NH2] + [CH2]Cl, 89.0
C-Cl: [CH2]N + [Cl], 81.9
N-H: [NH]CCl + [H], 103.9
C-H: N[CH]Cl + [H], 96.1

### NCF

C-N: [NH2] + [CH2]F, 95.8
C-F: [CH2]N + [F], 113.6
N-H: [NH]CF + [H], 104.0
C-H: N[CH]F + [H], 99.6

### NCOC(F)(F)F

C-N: [NH2] + [CH2]OC(F)(F)F, 92.5
C-O: [CH2]N + [O]C(F)(F)F, 97.4
C-O: NC[O] + F[C](F)F, 104.8
C-F: NCO[C](F)F + [F], 128.1
N-H: [NH]COC(F)(F)F + [H], 104.3
C-H: N[CH]OC(F)(F)F + [H], 98.7

### NCOc1ccccc1

C-N: [NH2] + [CH2]Oc1ccccc1, 89.1
C-O: [CH2]N + [O]c1ccccc1, 65.0
C-O: NC[O] + [c]1ccccc1, 101.1
N-H: [NH]COc1ccccc1 + [H], 102.6
C-H: N[CH]Oc1ccccc1 + [H], 96.2
C-H: NCOc1[c]cccc1 + [H], 111.6
C-H: NCOc1c[c]ccc1 + [H], 112.4
C-H: NCOc1cc[c]cc1 + [H], 113.7

### NCc1ccncc1

C-N: [NH2] + [CH2]c1ccncc1, 74.1
C-C: [CH2]N + [c]1ccncc1, 95.0
N-H: [NH]Cc1ccncc1 + [H], 100.1
C-H: N[CH]c1ccncc1 + [H], 79.4
C-H: NCc1[c]cncc1 + [H], 113.0
C-H: NCc1c[c]ncc1 + [H], 107.2

### C#CCN(C)N=O

C-C: [C]#C + [CH2]N(C)N=O, 111.4
C-N: C#C[CH2] + C[N]N=O, 55.3
C-N: C#CC[N]N=O + [CH3], 69.5
N-N: C#CC[N]C + [N]=O, 45.7
C-H: [C]#CCN(C)N=O + [H], 133.6
C-H: C#C[CH]N(C)N=O + [H], 79.7
C-H: C#CCN([CH2])N=O + [H], 90.6

### C=C(C)CN(C)N=O

C-C: C=[C]CN(C)N=O + [CH3], 101.8
C-C: C=[C]C + [CH2]N(C)N=O, 88.6
C-N: [CH2]C(=C)C + C[N]N=O, 56.9
C-N: C=C(C)C[N]N=O + [CH3], 69.8
N-N: C=C(C)C[N]C + [N]=O, 46.9
C-H: [CH]=C(C)CN(C)N=O + [H], 112.3
C-H: [CH2]C(=C)CN(C)N=O + [H], 89.2
C-H: C=C(C)[CH]N(C)N=O + [H], 84.7
C-H: [CH2]N(CC(=C)C)N=O + [H], 89.9